# Geometry (calculated, isolated molecules, Å, at the energy minimum)

## O=C(CC1CC1)NCc1ccc([N+](=O)[O-])cc1, C12H14N2O3

Rotational constants (GHz): 0.944, 0.187, 0.183

31
C12H14N2O3
O -2.321 -0.699 -1.448
C -1.118 -0.797 -1.629
C -0.481 -0.461 -2.965
C 0.960 -0.029 -2.914
C 1.806 -0.177 -4.142
C 2.057 -1.065 -2.956
N -0.269 -1.241 -0.667
C -0.740 -1.606 0.654
C -0.648 -0.474 1.646
C -1.402 0.687 1.448
C -1.321 1.740 2.345
C -0.476 1.616 3.439
N -0.385 2.728 4.394
O -1.069 3.718 4.179
O 0.371 2.598 5.346
C 0.282 0.481 3.666
C 0.186 -0.566 2.757
H -1.107 0.308 -3.415
H -0.575 -1.351 -3.593
H 1.157 0.847 -2.309
H 2.529 0.594 -4.357
H 1.343 -0.623 -5.010
H 2.953 -0.893 -2.379
H 1.757 -2.100 -3.039
H 0.717 -1.216 -0.856
H -0.163 -2.459 1.010
H -1.778 -1.915 0.540
H -2.057 0.750 0.589
H -1.900 2.641 2.217
H 0.924 0.429 4.530
H 0.767 -1.464 2.918

## O=C(CC1CCC1)NC[C@H]1CO1, C9H15NO2

Rotational constants (GHz): 2.601, 0.377, 0.370

27
C9H15NO2
O 1.602 0.807 -0.467
C 0.705 0.215 0.109
C -0.722 0.720 0.102
C -1.198 0.983 -1.311
C -2.667 1.400 -1.535
C -2.654 0.553 -2.827
C -1.446 -0.217 -2.251
N 0.908 -0.950 0.784
C 2.229 -1.488 0.991
C 2.743 -1.233 2.384
C 2.328 -0.076 3.167
O 1.779 -1.378 3.431
H -0.739 1.649 0.677
H -1.392 0.011 0.595
H -0.523 1.693 -1.791
H -2.892 2.461 -1.612
H -3.315 0.950 -0.782
H -2.362 1.154 -3.687
H -3.549 -0.012 -3.075
H -0.646 -0.509 -2.927
H -1.773 -1.090 -1.684
H 0.164 -1.307 1.357
H 2.214 -2.564 0.811
H 2.889 -1.024 0.261
H 3.705 -1.681 2.606
H 2.980 0.304 3.941
H 1.632 0.631 2.734

## O=C(C[C@H]1CO1)NCB(O)O, C5H10BNO4

Rotational constants (GHz): 2.854, 0.471, 0.438

21
C5H10BNO4
O -0.135 0.298 -1.165
C 0.550 -0.028 -0.196
C 1.127 -1.424 -0.087
C 0.068 -2.459 -0.337
C -0.184 -2.963 -1.679
O 0.546 -3.746 -0.723
N 0.828 0.812 0.813
C 0.472 2.235 0.805
B -1.093 2.540 0.806
O -1.531 3.475 1.696
O -1.962 1.945 -0.038
H 1.901 -1.527 -0.847
H 1.589 -1.589 0.887
H -0.746 -2.487 0.380
H 0.405 -2.574 -2.499
H -1.162 -3.348 -1.931
H 1.426 0.478 1.546
H 0.933 2.683 1.681
H 0.927 2.704 -0.073
H -2.472 3.634 1.597
H -1.488 1.342 -0.637

## O=C(C[C@H]1CO1)NCBr, C5H8BrNO2

Rotational constants (GHz): 1.848, 0.675, 0.563

17
C5H8BrNO2
O 0.247 -1.703 -1.435
C -0.272 -0.830 -0.771
C -1.047 -1.122 0.498
C -0.616 -0.359 1.725
C 0.688 0.283 1.864
O -0.496 1.064 1.606
N -0.247 0.493 -1.140
C 0.569 0.906 -2.212
Br 2.454 1.212 -1.672
H -0.947 -2.189 0.687
H -2.104 -0.913 0.315
H -1.120 -0.665 2.635
H 1.392 0.249 1.041
H 1.109 0.427 2.849
H -0.481 1.160 -0.416
H 0.246 1.857 -2.613
H 0.623 0.131 -2.964

## O=C(C[C@H]1CO1)NCC1CC1, C8H13NO2

Rotational constants (GHz): 1.726, 0.760, 0.604

24
C8H13NO2
O -0.068 -0.089 -2.463
C -0.669 0.458 -1.553
C -2.186 0.490 -1.500
C -2.803 -0.127 -0.271
C -2.087 -1.026 0.630
O -2.343 0.339 1.005
N -0.044 1.103 -0.537
C 1.397 0.997 -0.385
C 1.833 -0.339 0.152
C 3.086 -0.415 0.972
C 1.743 -0.588 1.631
H -2.527 1.525 -1.575
H -2.541 -0.044 -2.379
H -3.881 -0.228 -0.318
H -2.640 -1.759 1.202
H -1.044 -1.250 0.440
H -0.606 1.294 0.280
H 1.846 1.175 -1.361
H 1.721 1.790 0.290
H 1.626 -1.174 -0.503
H 3.616 0.508 1.157
H 3.715 -1.284 0.863
H 1.470 -1.576 1.971
H 1.383 0.221 2.251

## O=C(C[C@H]1CO1)NC[C@@H]1CO1, C7H11NO3

Rotational constants (GHz): 1.795, 0.779, 0.649

22
C7H11NO3
O 0.601 -0.572 1.896
C 0.099 0.333 1.250
C 0.820 1.647 1.028
C 1.968 1.509 0.060
C 2.735 0.279 -0.109
O 1.740 0.670 -1.075
N -1.133 0.253 0.690
C -1.882 -0.980 0.664
C -2.057 -1.491 -0.742
C -1.081 -1.237 -1.796
O -2.309 -0.485 -1.726
H 0.135 2.410 0.656
H 1.205 1.981 1.992
H 2.462 2.442 -0.185
H 3.753 0.344 -0.470
H 2.474 -0.585 0.485
H -1.414 0.966 0.039
H -2.866 -0.825 1.110
H -1.341 -1.705 1.270
H -2.694 -2.365 -0.831
H -0.187 -0.669 -1.575
H -1.028 -1.921 -2.632